Tautomers, computed (isolated molecules, 298.15 K, ±1.9 kJ/mol)

tautomer A: tautomer B | ΔH (A to B) (kJ/mol) | ΔG (A to B) (kJ/mol)
CC(=O)CCOS(=O)(=O)O: C=C(O)CCOS(=O)(=O)O | 61.7 | 59.9
CC(=O)CCOS(=O)(=O)O: CC(O)=CCOS(=O)(=O)O | 51.1 | 52.8
CC(=O)COS(=O)(=O)O: C=C(O)COS(=O)(=O)O | 56.4 | 61.0
CC(=O)COS(=O)(=O)O: CC(O)=COS(=O)(=O)O | 52.7 | 50.4
COC(=O)COS(=O)(=O)O: COC(O)=COS(=O)(=O)O | 128.9 | 126.3
O=C(O)CCOS(=O)(=O)O: O=S(=O)(O)OCC=C(O)O | 109.4 | 105.3
O=CCOS(=O)(=O)O: O=S(=O)(O)OC=CO | 43.8 | 38.8
COC(=O)COS(=O)(=O)OC: COC(O)=COS(=O)(=O)OC | 114.0 | 112.6